## Reaction energies (calculated, gas phase, 298.15 K, ±0.6 kcal/mol)

{"reaction": "O=CCSCCCO + methane (C) -> CCCSCC=O + methanol (CO)", "heat_of_reaction_kcal_per_mol": 6.8, "gibbs_energy_of_reaction_kcal_per_mol": 3.1}
{"reaction": "O=CCSCCCO + chlorine (ClCl) -> O=CCSCC(Cl)CO + hydrogen chloride (Cl)", "heat_of_reaction_kcal_per_mol": -29.4, "gibbs_energy_of_reaction_kcal_per_mol": -29.1}
{"reaction": "CC(=O)C1CC(Cl)CO1 + hydrogen ([H][H]) -> CC(O)C1CC(Cl)CO1", "heat_of_reaction_kcal_per_mol": -17.1, "gibbs_energy_of_reaction_kcal_per_mol": -8.1}
{"reaction": "CC(=O)C1CC(Cl)CO1 + methane (C) -> CC1CC(Cl)CO1 + acetaldehyde (CC=O)", "heat_of_reaction_kcal_per_mol": 7.8, "gibbs_energy_of_reaction_kcal_per_mol": 5.4}
{"reaction": "CN(C)N1CCN(O)CC1 + chlorine (ClCl) -> CN(C)N1CCN(O)CC1Cl + hydrogen chloride (Cl)", "heat_of_reaction_kcal_per_mol": -33.7, "gibbs_energy_of_reaction_kcal_per_mol": -33.1}
{"reaction": "CN(C)N1CCN(O)CC1 + chlorine (ClCl) -> CN(CCl)N1CCN(O)CC1 + hydrogen chloride (Cl)", "heat_of_reaction_kcal_per_mol": -34.1, "gibbs_energy_of_reaction_kcal_per_mol": -33.7}
{"reaction": "CN(C)c1cc2cccc(C=O)c2[nH]1 + methanol (CO) -> COC(O)c1cccc2cc(N(C)C)[nH]c12", "heat_of_reaction_kcal_per_mol": -4.4, "gibbs_energy_of_reaction_kcal_per_mol": 8.0}
{"reaction": "CN(C)c1cc2cccc(C=O)c2[nH]1 + hydrogen cyanide (C#N) -> CN(C)c1cc2cccc(C(O)C#N)c2[nH]1", "heat_of_reaction_kcal_per_mol": -5.3, "gibbs_energy_of_reaction_kcal_per_mol": 5.5}
{"reaction": "SCNCC1CC1 + hydrogen ([H][H]) -> CC(C)CNCS", "heat_of_reaction_kcal_per_mol": -37.2, "gibbs_energy_of_reaction_kcal_per_mol": -29.3}
{"reaction": "SCNCC1CC1 + chlorine (ClCl) -> SCNCC1(Cl)CC1 + hydrogen chloride (Cl)", "heat_of_reaction_kcal_per_mol": -29.6, "gibbs_energy_of_reaction_kcal_per_mol": -28.8}
{"reaction": "O=Cc1cccc(C(=O)OCBr)c1 + chlorine (ClCl) -> O=Cc1cccc(C(=O)OCBr)c1Cl + hydrogen chloride (Cl)", "heat_of_reaction_kcal_per_mol": -21.6, "gibbs_energy_of_reaction_kcal_per_mol": -21.1}
{"reaction": "O=Cc1cccc(C(=O)OCBr)c1 + methane (C) -> Cc1cccc(C=O)c1 + O=COCBr", "heat_of_reaction_kcal_per_mol": 11.4, "gibbs_energy_of_reaction_kcal_per_mol": 7.7}